Conformers, computed (gas phase, atoms numbered as in the SMILES, hydrogens last, ±0.4 kJ/mol)

C=C(C)[C@@H]1CC[C@H](C(=O)OC)CC1:

conformer,shape,relative energy (kJ/mol)
1,C1-C2-C4-C5 -116°; C6-C7-C8-O9 8°; C7-C8-O10-C11 -179°; C2 on C4 equatorial; C8 on C7 axial,0.00
2,C1-C2-C4-C5 112°; C6-C7-C8-O9 11°; C7-C8-O10-C11 -178°; C2 on C4 equatorial; C8 on C7 axial,1.19
3,C1-C2-C4-C5 -129°; C6-C7-C8-O9 -30°; C7-C8-O10-C11 176°,21.72
4,C1-C2-C4-C5 -126°; C6-C7-C8-O9 -31°; C7-C8-O10-C11 176°,22.27

CO[C@H]1C[C@H]2CNCC[C@H]21:

conformer,shape,relative energy (kJ/mol)
1,C1-O2-C3-C4 -179°,0.00
2,C1-O2-C3-C4 71°,1.75
3,C1-O2-C3-C4 -179°,2.10
4,C1-O2-C3-C4 72°,4.37
5,C1-O2-C3-C4 80°,10.16

CO[C@H]1C[C@H]2CNCC[C@@H]21:

conformer,shape,relative energy (kJ/mol)
1,C1-O2-C3-C4 -175°; C4 on C5 equatorial; C3 on C10 equatorial,0.00
2,C1-O2-C3-C4 74°; C4 on C5 equatorial; C3 on C10 equatorial,0.26
3,C1-O2-C3-C4 -175°; C4 on C5 equatorial; C3 on C10 equatorial,1.17
4,C1-O2-C3-C4 74°; C4 on C5 equatorial; C3 on C10 equatorial,1.38
5,C1-O2-C3-C4 -64°; C4 on C5 equatorial; C3 on C10 equatorial,8.91

CO[C@H]1C[C@@H]2CNCC[C@H]21:

conformer,shape,relative energy (kJ/mol)
1,C1-O2-C3-C4 -179°; C4 on C5 equatorial; C3 on C10 equatorial,0.00
2,C1-O2-C3-C4 -178°; C4 on C5 equatorial; C3 on C10 equatorial,0.02
3,C1-O2-C3-C4 81°; C4 on C5 equatorial; C3 on C10 equatorial,0.60
4,C1-O2-C3-C4 81°; C4 on C5 equatorial; C3 on C10 equatorial,0.97
5,C1-O2-C3-C4 82°,15.18

CCc1cccc(C(=O)OCN(C)C)c1:

conformer,shape,relative energy (kJ/mol)
1,C1-C2-C3-C4 -86°; C6-C7-C8-O9 -178°; C7-C8-O10-C11 -178°; C8-O10-C11-N12 100°; O10-C11-N12-C13 -68°,0.00
2,C1-C2-C3-C4 -87°; C6-C7-C8-O9 179°; C7-C8-O10-C11 175°; C8-O10-C11-N12 -100°; O10-C11-N12-C13 -61°,0.03
3,C1-C2-C3-C4 -85°; C6-C7-C8-O9 -178°; C7-C8-O10-C11 179°; C8-O10-C11-N12 -98°; O10-C11-N12-C13 -61°,0.07
4,C1-C2-C3-C4 91°; C6-C7-C8-O9 0°; C7-C8-O10-C11 -180°; C8-O10-C11-N12 -180°; O10-C11-N12-C13 -65°,1.70
5,C1-C2-C3-C4 90°; C6-C7-C8-O9 -2°; C7-C8-O10-C11 -179°; C8-O10-C11-N12 178°; O10-C11-N12-C13 65°,1.74

C=CCCC(=O)SCOc1ccccc1:

conformer,shape,relative energy (kJ/mol)
1,C1-C2-C3-C4 -124°; C2-C3-C4-C5 64°; C3-C4-C5-O6 -96°; C4-C5-S7-C8 -178°; C5-S7-C8-O9 124°,0.00
2,C1-C2-C3-C4 -1°; C2-C3-C4-C5 179°; C3-C4-C5-O6 -73°; C4-C5-S7-C8 -178°; C5-S7-C8-O9 -96°,5.42
3,C1-C2-C3-C4 -112°; C2-C3-C4-C5 67°; C3-C4-C5-O6 48°; C4-C5-S7-C8 -180°; C5-S7-C8-O9 -176°,10.49
4,C1-C2-C3-C4 117°; C2-C3-C4-C5 177°; C3-C4-C5-O6 -70°; C4-C5-S7-C8 -178°; C5-S7-C8-O9 178°,11.87
5,C1-C2-C3-C4 -116°; C2-C3-C4-C5 -179°; C3-C4-C5-O6 -71°; C4-C5-S7-C8 -177°; C5-S7-C8-O9 176°,12.46